**Bond lengths and angles of NC(=O)/C=N\CCl, calculated (gas phase, atoms numbered as in the SMILES, hydrogens last)**

bond	length (Å)
N1-C2	1.356
C2=O3	1.216
C2-C4	1.505
C4=N5	1.268
N5-C6	1.438
C6-Cl7	1.787

angle	value (degrees)
N1-C2-O3	123.5
N1-C2-C4	113.7
O3-C2-C4	122.8
C2-C4-N5	126.6
C4-N5-C6	121.2
N5-C6-Cl7	109.2